## Reaction enthalpies from bond strengths, computed (isolated molecules, 298.15 K, bond dissociation enthalpies in kJ/mol, ±2 kJ/mol)

CSCC(O)CC#N + water (O) → N#CO + CSCC(C)O
Broken: C-C in CSCC(O)CC#N 510.2, O-H in water (O) 496.4
Formed: C-O in N#CO 491.9, C-H in CSCC(C)O 429.8
ΔH = 1006.6 - 921.7 = 84.9 kJ/mol